Computed geometry (gas phase, Å, at the energy minimum)

46
C15H24N2O4S
H 2.0343 -3.7036 -0.0120
H -1.7402 -0.3983 1.9463
H -2.4786 0.5635 3.9246
H 1.5178 -2.9275 -3.5856
H -0.8941 -2.5063 -2.9908
H -0.4904 -0.0230 -4.3522
H 3.4360 -1.0991 -2.1132
H -0.4355 1.9474 -0.5954
H -3.0268 0.6466 0.2739
H 3.8842 -2.3311 -3.3196
H -1.8203 3.2766 2.7738
H -0.7512 -1.0371 -0.1347
C 0.7122 -1.6784 -2.1238
C 0.0281 2.4860 4.3481
C 0.6302 0.1133 1.0882
C -2.1274 1.1965 0.5566
H -3.5652 1.2141 2.7136
H 0.5928 2.6262 5.2663
O 3.0171 -3.0894 -1.6475
S 0.5267 0.8669 3.7050
O -1.3192 2.6415 4.6780
N 1.3858 -0.9703 -4.2404
O 0.7194 -2.7417 -1.2026
H 0.8269 -0.8414 1.5825
C -0.0908 -1.0232 -4.2016
H 1.6771 -0.0508 -3.9313
H 0.3355 3.2363 3.6112
H -0.4676 -1.6756 -4.9875
C -2.5292 1.2284 3.0626
H 1.5917 0.5806 0.8719
H -0.0049 2.0592 1.7481
C 0.8284 -0.3379 -1.3699
H -3.1199 3.0965 3.9528
C 1.7480 -1.9251 -3.2091
C 3.1272 -2.0238 -2.6047
C -0.1414 -0.1392 -0.2247
C -1.6509 0.6926 1.9293
C 2.0435 -2.8498 -0.6792
C -1.0548 1.0510 -0.5333
C -0.1618 1.0160 2.0387
C -2.2125 2.6335 3.5717
H -1.5205 0.9150 -1.5093
H 2.2839 -1.9288 -0.1307
O 1.6025 0.5334 -1.7091
N -0.5297 -1.5674 -2.8757
H -2.4162 2.2477 0.6407
SMILES: O=C([C@@H]1CC[C@@H]2CCOCS[C@H]2C1)[C@@]12NCN[C@H]1COCO2

24
C10H12ClN
C -2.8112 1.2241 0.5649
H -3.5082 1.8152 -0.0223
H -1.0331 1.0368 -2.2527
H -1.8185 -0.4828 2.0825
C 2.7971 -1.1841 -0.5010
H 2.0878 -2.1852 1.8172
C -1.4161 1.6133 -1.4127
H -3.3671 0.3937 0.9962
C 0.4826 -0.1770 -0.3977
H 3.4271 -1.9058 0.0077
H -0.0414 -1.8534 3.0291
C 1.5040 -0.9588 0.1478
C 1.3047 -1.5755 1.3880
C -0.7389 -0.0006 0.2695
Cl 2.7182 0.5198 -2.6582
C 3.3738 -0.6695 -1.5917
H -0.6649 2.3648 -1.1404
H -2.3155 2.1230 -1.7467
C 0.1092 -1.3891 2.0644
H -2.4273 1.8451 1.3832
H 0.6414 0.2917 -1.3508
C -0.9038 -0.6088 1.5257
H 4.3615 -0.9785 -1.8935
N -1.7615 0.7415 -0.3085
SMILES: CN(C)c1cccc(/C=C\Cl)c1

26
C11H12N2O
C 0.4772 -0.5337 1.6928
C 0.2465 0.2889 -0.5518
C 0.8117 0.4310 0.7215
C -1.1238 -0.8612 -2.2359
H 2.4010 0.9401 2.9073
C 1.7272 2.5835 0.0852
N -4.3436 -1.9353 -1.3486
O -0.8325 -0.0570 -3.0928
H 1.0130 2.0416 2.9460
H 2.4432 3.3116 0.4552
H -1.5667 -2.9745 -2.3850
H 0.7546 3.0749 -0.0326
H -0.5921 -2.3193 2.1548
H -2.2278 -1.9613 -3.6790
H -1.5582 -2.5694 -0.0962
C -2.0524 -2.0243 -2.6082
C -0.3562 -1.5976 1.3857
C -3.3312 -1.9762 -1.9053
H 0.8687 -0.4562 2.6947
C -0.5899 -0.7853 -0.8514
H 2.0659 2.2543 -0.8953
H 2.6141 2.6207 2.4533
C 1.9283 1.7803 2.4021
N 1.6800 1.4688 1.0096
H 0.4407 0.9977 -1.3407
C -0.8977 -1.7419 0.1144
SMILES: CN(C)c1cccc(C(=O)CC#N)c1

19
C6H7ClF3NO
H 1.7109 0.3803 1.5695
Cl 0.3246 2.7903 2.3762
C -1.1578 1.0727 1.0857
H 2.0679 1.7555 0.5235
F -0.5402 -1.1332 -2.5151
H 0.8706 0.7479 -1.3464
C -0.0611 -0.8263 -0.2216
H -2.1445 -0.6445 0.3902
H 0.1684 -1.4542 0.6428
F 0.8243 -2.5223 -1.5932
C -1.3255 -0.0196 0.0451
O -2.0861 1.4618 1.7536
F -1.2803 -2.6209 -1.1433
C -0.2676 -1.7795 -1.3741
C 1.1002 0.1187 -0.4856
C 1.3341 0.9821 0.7370
N 0.0975 1.6519 1.1337
H 2.0139 -0.4320 -0.7029
H -1.6492 0.4712 -0.8751
SMILES: O=C1C[C@@H](C(F)(F)F)CCN1Cl

33
C12H16N2OS2
H 0.5135 -3.3136 -0.7548
H 0.9569 3.3535 2.2879
H -0.6313 0.1736 0.3704
C -0.0337 -1.5441 -1.8281
H -0.8893 -0.4155 2.0050
H -2.3542 -0.6187 -0.5432
C -1.4938 -1.9594 -1.9949
C 2.1365 -0.1758 0.3086
H -1.9610 -1.4186 -2.8199
S 2.2808 -1.8776 -0.2783
C 0.5343 -2.2332 -0.5926
C -0.2437 -0.5013 1.1292
H 0.0178 -2.6038 1.4487
H 0.5560 -1.8184 -2.7025
H 0.0370 -0.4597 -1.7158
H 3.1455 0.1097 0.6061
C -2.2676 -1.6969 -0.7154
H -3.2741 -2.1061 -0.7732
H 1.8213 0.4792 -0.5005
C -0.2892 4.2027 0.1210
H -1.5454 -3.0255 -2.2264
C 0.2189 2.8882 0.3520
O -1.6692 -2.3347 0.4044
C 1.1784 -0.0646 1.4975
S -0.6459 2.9816 -1.8739
H 1.6390 1.3546 3.1049
H 1.5475 -0.7554 2.2599
C 0.8232 2.5061 1.6253
C -0.3174 -1.9468 0.6447
H -0.2798 5.0098 0.8386
N 0.0757 2.1053 -0.7134
N -0.8041 4.3912 -1.0778
C 1.2176 1.3142 2.1066
SMILES: C(=C/[C@@H]1CS[C@@H]2CCCO[C@@H]2C1)/c1cnsn1